**Effects of one substituent (calculated, isolated molecules, 298.15 K, ±0.5 kcal/mol)**

Bond dissociation enthalpy

| substituent | molecule | product | bond dissociation enthalpy (kcal/mol) |
| --- | --- | --- | --- |
| aminomethyl | NCc1cnc(N)cn1 | NCc1cnc(N)[c]n1 + [H] | 104.4 |
| vinyl | C=Cc1cnc(N)cn1 | C=Cc1cnc(N)[c]n1 + [H] | 105.1 |
| ethyl | CCc1cnc(N)cn1 | CCc1cnc(N)[c]n1 + [H] | 105.3 |
| cyclopropyl | Nc1cnc(C2CC2)cn1 | Nc1[c]nc(C2CC2)cn1 + [H] | 105.5 |
| dimethylamino | CN(C)c1cnc(N)cn1 | CN(C)c1cnc(N)[c]n1 + [H] | 105.5 |
| ethynyl | C#Cc1cnc(N)cn1 | C#Cc1cnc(N)[c]n1 + [H] | 105.6 |
| H | Nc1cnccn1 | Nc1[c]nccn1 + [H] | 105.6 |
| acetyl | CC(=O)c1cnc(N)cn1 | CC(=O)c1cnc(N)[c]n1 + [H] | 105.8 |
| hydroxymethyl | Nc1cnc(CO)cn1 | Nc1[c]nc(CO)cn1 + [H] | 106.2 |
| cyano | N#Cc1cnc(N)cn1 | N#Cc1cnc(N)[c]n1 + [H] | 106.3 |
| carbamoyl | NC(=O)c1cnc(N)cn1 | NC(=O)c1cnc(N)[c]n1 + [H] | 106.4 |
| methylthio | CSc1cnc(N)cn1 | CSc1cnc(N)[c]n1 + [H] | 106.5 |
| amino | Nc1cnc(N)cn1 | Nc1[c]nc(N)cn1 + [H] | 106.5 |
| methylsulfonyl | CS(=O)(=O)c1cnc(N)cn1 | CS(=O)(=O)c1cnc(N)[c]n1 + [H] | 106.6 |
| acetoxy | CC(=O)Oc1cnc(N)cn1 | CC(=O)Oc1cnc(N)[c]n1 + [H] | 106.6 |
| bromo | Nc1cnc(Br)cn1 | Nc1[c]nc(Br)cn1 + [H] | 106.8 |
| chloro | Nc1cnc(Cl)cn1 | Nc1[c]nc(Cl)cn1 + [H] | 106.8 |
| nitro | Nc1cnc([N+](=O)[O-])cn1 | Nc1[c]nc([N+](=O)[O-])cn1 + [H] | 107.0 |
| carboxy | Nc1cnc(C(=O)O)cn1 | Nc1[c]nc(C(=O)O)cn1 + [H] | 107.3 |
| hydroxy | Nc1cnc(O)cn1 | Nc1[c]nc(O)cn1 + [H] | 107.5 |

| substituent | molecule | product | bond dissociation enthalpy (kcal/mol) |
| --- | --- | --- | --- |
| tert-butyl | CC(N)CC(C)(C)C | C[CH]CC(C)(C)C + [NH2] | 83.8 |
| methylsulfonyl | CC(N)CS(C)(=O)=O | C[CH]CS(C)(=O)=O + [NH2] | 85.2 |
| nitro | CC(N)C[N+](=O)[O-] | C[CH]C[N+](=O)[O-] + [NH2] | 85.7 |
| chloro | CC(N)CCl | C[CH]CCl + [NH2] | 85.7 |
| ethyl | CCCC(C)N | C[CH]CCC + [NH2] | 85.9 |
| H | CC(C)N | C[CH]C + [NH2] | 85.9 |
| trifluoromethyl | CC(N)CC(F)(F)F | C[CH]CC(F)(F)F + [NH2] | 86.1 |
| benzyl | CC(N)CCc1ccccc1 | C[CH]CCc1ccccc1 + [NH2] | 86.5 |
| cyclopropyl | CC(N)CC1CC1 | C[CH]CC1CC1 + [NH2] | 86.5 |
| dimethylamino | CC(N)CN(C)C | C[CH]CN(C)C + [NH2] | 86.9 |
| formyl | CC(N)CC=O | C[CH]CC=O + [NH2] | 87.3 |
| fluoro | CC(N)CF | C[CH]CF + [NH2] | 87.3 |
| carboxy | CC(N)CC(=O)O | C[CH]CC(=O)O + [NH2] | 87.6 |
| acetyl | CC(=O)CC(C)N | C[CH]CC(C)=O + [NH2] | 87.6 |
| amino | CC(N)CN | C[CH]CN + [NH2] | 87.8 |
| methoxycarbonyl | COC(=O)CC(C)N | C[CH]CC(=O)OC + [NH2] | 87.8 |
| ethynyl | C#CCC(C)N | C#CC[CH]C + [NH2] | 87.8 |
| methoxy | COCC(C)N | C[CH]COC + [NH2] | 87.9 |
| acetamido | CC(=O)NCC(C)N | C[CH]CNC(C)=O + [NH2] | 88.2 |
| hydroxy | CC(N)CO | C[CH]CO + [NH2] | 88.7 |

Deprotonation enthalpy

| substituent | molecule | product | deprotonation enthalpy (kcal/mol) |
| --- | --- | --- | --- |
| 4-nitrophenyl | O=C(Nc1ccc([N+](=O)[O-])cc1)NC1CO1 | O=C([N-]c1ccc([N+](=O)[O-])cc1)NC1CO1 | 327.9 |
| trifluoromethyl | O=C(NC1CO1)NC(F)(F)F | O=C([N-]C(F)(F)F)NC1CO1 | 333.9 |
| acetamido | CC(=O)NNC(=O)NC1CO1 | CC(=O)N[N-]C(=O)NC1CO1 | 338.5 |
| carbamoyl | NC(=O)NC(=O)NC1CO1 | NC(=O)[N-]C(=O)NC1CO1 | 340.8 |
| methoxycarbonyl | COC(=O)NC(=O)NC1CO1 | COC(=O)[N-]C(=O)NC1CO1 | 342.4 |
| 4-methoxyphenyl | COc1ccc(NC(=O)NC2CO2)cc1 | COc1ccc([N-]C(=O)NC2CO2)cc1 | 342.9 |
| allyl | C=CCNC(=O)NC1CO1 | C=CC[N-]C(=O)NC1CO1 | 354.3 |
| H | NC(=O)NC1CO1 | [NH-]C(=O)NC1CO1 | 356.8 |